Reaction thermochemistry (calculated, isolated molecules, 298.15 K, from a machine-learned potential, ±0.03 eV)

| reaction | ΔH (eV) | Gibbs energy of reaction (eV) |
| --- | --- | --- |
| CCOC1(C(N)=O)CCCCCN1 + C (methane) → CC (ethane) + COC1(C(N)=O)CCCCCN1 | 0.220 | 0.181 |
| CCOC1(C(N)=O)CCCCCN1 + ClCl (chlorine) → CC(Cl)OC1(C(N)=O)CCCCCN1 + Cl (hydrogen chloride) | -1.563 | -1.511 |
| CNc1ncnc(S)n1 + ClCl (chlorine) → CNc1nc(S)nc(Cl)n1 + Cl (hydrogen chloride) | -1.330 | -1.306 |
| CNc1ncnc(S)n1 + ClCl (chlorine) → Sc1ncnc(NCCl)n1 + Cl (hydrogen chloride) | -1.278 | -1.224 |
| OB(O)c1nccc(Cl)n1 + ClCl (chlorine) → OB(O)c1ncc(Cl)c(Cl)n1 + Cl (hydrogen chloride) | -1.117 | -1.095 |
| OB(O)c1nccc(Cl)n1 + O[N+](=O)[O-] (nitric acid) → O=[N+]([O-])c1cnc(B(O)O)nc1Cl + O (water) | -0.832 | -0.779 |
| C#CC1CCNCN1 + ClCl (chlorine) → C#CC1(Cl)CCNCN1 + Cl (hydrogen chloride) | -1.462 | -1.432 |
| C#CC1CCNCN1 + C (methane) → C#C (acetylene) + CC1CCNCN1 | 0.171 | 0.177 |
| CC(=O)NC1CC(=O)N(OC(C)=O)C1 + ClCl (chlorine) → CC(=O)NC1CC(=O)N(OC(C)=O)C1Cl + Cl (hydrogen chloride) | -1.313 | -1.302 |
| CC(=O)NC1CC(=O)N(OC(C)=O)C1 + C (methane) → CC (ethane) + CC(=O)ON1CC(NC=O)CC1=O | 0.539 | 0.503 |
| C=CC1CCCC(C(C)(C)C)C1 + Cl (hydrogen chloride) → CC(Cl)C1CCCC(C(C)(C)C)C1 | -0.756 | -0.272 |
| C=CC1CCCC(C(C)(C)C)C1 + Cl (hydrogen chloride) → CC(C)(C)C1CCCC(CCCl)C1 | -0.645 | -0.166 |